Proton affinities, calculated (isolated molecules, 298.15 K, ±0.6 kcal/mol)

ON=CC1CCNC1Cl:

ion formed,atom,proton affinity (kcal/mol)
ON=CC1CC[NH2+]C1Cl,N,219.7
O[NH+]=CC1CCNC1Cl,N,209.8

COP(=O)(OC)OC(C)CCC(=O)O:

ion formed,atom,proton affinity (kcal/mol)
COP(=[OH+])(OC)OC(C)CCC(=O)O,O,225.9
COP(=O)(OC(C)CCC(=O)O)[OH+]C,O,204.1

CC(C)(C)c1cnc(C(=O)O)nn1:

ion formed,atom,proton affinity (kcal/mol)
CC(C)(C)c1cnc(C(=O)O)[nH+]n1,N,214.3
CC(C)(C)c1cnc(C(=O)O)n[nH+]1,N,210.4
CC(C)(C)c1c[nH+]c(C(=O)O)nn1,N,206.1
CC(C)(C)c1cnc(C(O)=[OH+])nn1,O,200.9